# Reaction enthalpies from bond strengths (computed, isolated molecules, 298.15 K, bond dissociation enthalpies in kJ/mol, ±2 kJ/mol)

COC(=O)C(N)C(=O)NCC#N + methane (C) -> dimethyl ether (COC) + N#CCNC(=O)C(N)C=O: ΔH 123 kJ/mol
  broken: O-C in COC(=O)C(N)C(=O)NCC#N 426, C-H in methane (C) 438
  formed: O-C in dimethyl ether (COC) 349, C-H in N#CCNC(=O)C(N)C=O 392

O=[N+]([O-])C1CCCCC1O + ammonia (N) -> NC1CCCCC1[N+](=O)[O-] + water (O): ΔH -7 kJ/mol
  broken: C-O in O=[N+]([O-])C1CCCCC1O 408, N-H in ammonia (N) 449
  formed: C-N in NC1CCCCC1[N+](=O)[O-] 368, O-H in water (O) 496